**Reaction enthalpies from bond strengths, calculated (isolated molecules, 298.15 K, bond dissociation enthalpies in kJ/mol, ±2 kJ/mol)**

CC(O)OC(F)(F)F + water, O -> CC(O)O + OC(F)(F)F; broken C-O in CC(O)OC(F)(F)F 429.0, O-H in water, O 496.4; formed C-O in CC(O)O 418.7, O-H in OC(F)(F)F 500.1; ΔH 925.4 - 918.8 = 6.6 kJ/mol

CC(O)P(C)C + hydrogen peroxide, OO -> water, O + CP(C)C(O)CO; broken H-C in CC(O)P(C)C 420.8, O-O in hydrogen peroxide, OO 209.5; formed H-O in water, O 496.4, C-O in CP(C)C(O)CO 396.7; ΔH 630.3 - 893.1 = -262.8 kJ/mol